Bond lengths and angles of FC(F)(F)[C@H]1CO[C@H]2CCC[C@H]2[C@@H]1S (computed, gas phase, atoms numbered as in the SMILES, hydrogens last)

bond: length (Å)
F1-C2: 1.333
C2-F3: 1.343
C2-F4: 1.342
C2-C5: 1.516
C5-C6: 1.525
C6-O7: 1.407
O7-C8: 1.421
C8-C9: 1.516
C9-C10: 1.531
C10-C11: 1.540
C11-C12: 1.550
C12-C13: 1.536
C13-S14: 1.829
C13-C5: 1.540
C12-C8: 1.534

angle: value (degrees)
F1-C2-F3: 107.0
F1-C2-F4: 106.8
F1-C2-C5: 114.7
F3-C2-F4: 106.8
F3-C2-C5: 111.1
F4-C2-C5: 110.0
C2-C5-C6: 111.7
C2-C5-C13: 114.2
C6-C5-C13: 111.0
C5-C6-O7: 111.7
C6-O7-C8: 111.9
O7-C8-C9: 106.8
O7-C8-C12: 111.5
C9-C8-C12: 103.3